Bond lengths and angles, calculated (gas phase, atoms numbered as in the SMILES, hydrogens last)

**COc1ccc(-c2ccccc2)[nH]1**

{"bond": "C1-O2", "length_angstrom": 1.418}
{"bond": "O2-C3", "length_angstrom": 1.347}
{"bond": "C3:C4", "length_angstrom": 1.373}
{"bond": "C4:C5", "length_angstrom": 1.427}
{"bond": "C5:C6", "length_angstrom": 1.374}
{"bond": "C6-C7", "length_angstrom": 1.457}
{"bond": "C7:C8", "length_angstrom": 1.399}
{"bond": "C8:C9", "length_angstrom": 1.390}
{"bond": "C9:C10", "length_angstrom": 1.390}
{"bond": "C10:C11", "length_angstrom": 1.393}
{"bond": "C11:C12", "length_angstrom": 1.387}
{"bond": "C6:N13", "length_angstrom": 1.385}
{"bond": "N13:C3", "length_angstrom": 1.360}
{"bond": "C12:C7", "length_angstrom": 1.400}

{"angle": "C1-O2-C3", "value_degrees": 113.4}
{"angle": "O2-C3-C4", "value_degrees": 133.5}
{"angle": "O2-C3-N13", "value_degrees": 117.3}
{"angle": "C4-C3-N13", "value_degrees": 109.2}
{"angle": "C3-C4-C5", "value_degrees": 105.9}
{"angle": "C4-C5-C6", "value_degrees": 108.5}
{"angle": "C5-C6-C7", "value_degrees": 131.2}
{"angle": "C5-C6-N13", "value_degrees": 106.8}
{"angle": "C7-C6-N13", "value_degrees": 122.0}
{"angle": "C6-C7-C8", "value_degrees": 121.6}
{"angle": "C6-C7-C12", "value_degrees": 120.1}
{"angle": "C8-C7-C12", "value_degrees": 118.3}
{"angle": "C7-C8-C9", "value_degrees": 120.8}
{"angle": "C8-C9-C10", "value_degrees": 120.3}

**COc1ccc(C(N)=O)[nH]1**

{"bond": "C1-O2", "length_angstrom": 1.419}
{"bond": "O2-C3", "length_angstrom": 1.342}
{"bond": "C3:C4", "length_angstrom": 1.382}
{"bond": "C4:C5", "length_angstrom": 1.420}
{"bond": "C5:C6", "length_angstrom": 1.377}
{"bond": "C6-C7", "length_angstrom": 1.462}
{"bond": "C7-N8", "length_angstrom": 1.363}
{"bond": "C7=O9", "length_angstrom": 1.223}
{"bond": "C6:N10", "length_angstrom": 1.376}
{"bond": "N10:C3", "length_angstrom": 1.351}

{"angle": "C1-O2-C3", "value_degrees": 113.7}
{"angle": "O2-C3-C4", "value_degrees": 132.8}
{"angle": "O2-C3-N10", "value_degrees": 118.0}
{"angle": "C4-C3-N10", "value_degrees": 109.2}
{"angle": "C3-C4-C5", "value_degrees": 106.0}
{"angle": "C4-C5-C6", "value_degrees": 107.9}
{"angle": "C5-C6-C7", "value_degrees": 134.8}
{"angle": "C5-C6-N10", "value_degrees": 107.5}
{"angle": "C7-C6-N10", "value_degrees": 117.6}
{"angle": "C6-C7-N8", "value_degrees": 116.5}
{"angle": "C6-C7-O9", "value_degrees": 121.1}
{"angle": "N8-C7-O9", "value_degrees": 122.4}
{"angle": "C6-N10-C3", "value_degrees": 109.4}

**COc1ccc(NC(C)=O)[nH]1**

{"bond": "C1-O2", "length_angstrom": 1.416}
{"bond": "O2-C3", "length_angstrom": 1.348}
{"bond": "C3:C4", "length_angstrom": 1.371}
{"bond": "C4:C5", "length_angstrom": 1.435}
{"bond": "C5:C6", "length_angstrom": 1.367}
{"bond": "C6-N7", "length_angstrom": 1.399}
{"bond": "N7-C8", "length_angstrom": 1.359}
{"bond": "C8-C9", "length_angstrom": 1.507}
{"bond": "C8=O10", "length_angstrom": 1.223}
{"bond": "C6:N11", "length_angstrom": 1.369}
{"bond": "N11:C3", "length_angstrom": 1.364}

{"angle": "C1-O2-C3", "value_degrees": 113.3}
{"angle": "O2-C3-C4", "value_degrees": 133.5}
{"angle": "O2-C3-N11", "value_degrees": 117.1}
{"angle": "C4-C3-N11", "value_degrees": 109.4}
{"angle": "C3-C4-C5", "value_degrees": 106.3}
{"angle": "C4-C5-C6", "value_degrees": 106.8}
{"angle": "C5-C6-N7", "value_degrees": 129.5}
{"angle": "C5-C6-N11", "value_degrees": 109.1}
{"angle": "N7-C6-N11", "value_degrees": 121.3}
{"angle": "C6-N7-C8", "value_degrees": 125.9}
{"angle": "N7-C8-C9", "value_degrees": 115.3}
{"angle": "N7-C8-O10", "value_degrees": 122.9}
{"angle": "C9-C8-O10", "value_degrees": 121.8}
{"angle": "C6-N11-C3", "value_degrees": 108.3}

**CS(=O)(=O)c1ccc(O)[nH]1**

{"bond": "C1-S2", "length_angstrom": 1.767}
{"bond": "S2=O3", "length_angstrom": 1.430}
{"bond": "S2=O4", "length_angstrom": 1.437}
{"bond": "S2-C5", "length_angstrom": 1.726}
{"bond": "C5:C6", "length_angstrom": 1.373}
{"bond": "C6:C7", "length_angstrom": 1.419}
{"bond": "C7:C8", "length_angstrom": 1.379}
{"bond": "C8-O9", "length_angstrom": 1.349}
{"bond": "C8:N10", "length_angstrom": 1.351}
{"bond": "N10:C5", "length_angstrom": 1.381}

{"angle": "C1-S2-O3", "value_degrees": 107.3}
{"angle": "C1-S2-O4", "value_degrees": 107.2}
{"angle": "C1-S2-C5", "value_degrees": 105.0}
{"angle": "O3-S2-O4", "value_degrees": 121.4}
{"angle": "O3-S2-C5", "value_degrees": 108.6}
{"angle": "O4-S2-C5", "value_degrees": 106.1}
{"angle": "S2-C5-C6", "value_degrees": 131.6}
{"angle": "S2-C5-N10", "value_degrees": 120.0}
{"angle": "C6-C5-N10", "value_degrees": 108.3}
{"angle": "C5-C6-C7", "value_degrees": 107.3}
{"angle": "C6-C7-C8", "value_degrees": 106.4}
{"angle": "C7-C8-O9", "value_degrees": 132.8}
{"angle": "C7-C8-N10", "value_degrees": 109.5}
{"angle": "O9-C8-N10", "value_degrees": 117.7}

**CSc1ccc(C#N)[nH]1**

{"bond": "C1-S2", "length_angstrom": 1.796}
{"bond": "S2-C3", "length_angstrom": 1.743}
{"bond": "C3:C4", "length_angstrom": 1.382}
{"bond": "C4:C5", "length_angstrom": 1.415}
{"bond": "C5:C6", "length_angstrom": 1.376}
{"bond": "C6-C7", "length_angstrom": 1.415}
{"bond": "C7#N8", "length_angstrom": 1.160}
{"bond": "C6:N9", "length_angstrom": 1.379}
{"bond": "N9:C3", "length_angstrom": 1.363}

{"angle": "C1-S2-C3", "value_degrees": 99.1}
{"angle": "S2-C3-C4", "value_degrees": 132.4}
{"angle": "S2-C3-N9", "value_degrees": 119.6}
{"angle": "C4-C3-N9", "value_degrees": 108.1}
{"angle": "C3-C4-C5", "value_degrees": 107.3}
{"angle": "C4-C5-C6", "value_degrees": 107.4}
{"angle": "C5-C6-C7", "value_degrees": 130.7}
{"angle": "C5-C6-N9", "value_degrees": 107.8}
{"angle": "C7-C6-N9", "value_degrees": 121.5}
{"angle": "C6-C7-N8", "value_degrees": 179.1}
{"angle": "C6-N9-C3", "value_degrees": 109.4}

**CSc1ccc(C2CC2)[nH]1**

{"bond": "C1-S2", "length_angstrom": 1.811}
{"bond": "S2-C3", "length_angstrom": 1.739}
{"bond": "C3:C4", "length_angstrom": 1.378}
{"bond": "C4:C5", "length_angstrom": 1.419}
{"bond": "C5:C6", "length_angstrom": 1.379}
{"bond": "C6-C7", "length_angstrom": 1.474}
{"bond": "C7-C8", "length_angstrom": 1.500}
{"bond": "C8-C9", "length_angstrom": 1.501}
{"bond": "C6:N10", "length_angstrom": 1.368}
{"bond": "N10:C3", "length_angstrom": 1.376}
{"bond": "C9-C7", "length_angstrom": 1.511}

{"angle": "C1-S2-C3", "value_degrees": 100.8}
{"angle": "S2-C3-C4", "value_degrees": 131.2}
{"angle": "S2-C3-N10", "value_degrees": 121.6}
{"angle": "C4-C3-N10", "value_degrees": 107.2}
{"angle": "C3-C4-C5", "value_degrees": 107.4}
{"angle": "C4-C5-C6", "value_degrees": 107.8}
{"angle": "C5-C6-C7", "value_degrees": 131.5}
{"angle": "C5-C6-N10", "value_degrees": 107.2}
{"angle": "C7-C6-N10", "value_degrees": 121.4}
{"angle": "C6-C7-C8", "value_degrees": 119.2}
{"angle": "C6-C7-C9", "value_degrees": 119.5}
{"angle": "C8-C7-C9", "value_degrees": 59.8}
{"angle": "C7-C8-C9", "value_degrees": 60.5}
{"angle": "C8-C9-C7", "value_degrees": 59.8}